Reaction thermochemistry, calculated (gas phase, 298.15 K, from a machine-learned potential, ±3 kJ/mol):

reaction	type	reaction enthalpy (kJ/mol)	ΔG (kJ/mol)
C=C(C)C1CC1C=CCC(C)=O + C=CC=C ⇌ C=C(C)C1CC1C1CC=CCC1CC(C)=O	Diels-Alder reaction with 1,3-butadiene	-172	-106
C=C(C)C1CC1C=CCC(C)=O + O ⇌ CC(=O)CC=CC1CC1C(C)(C)O	addition of water to the C=C bond	-49	-2